Reaction enthalpies from bond strengths (computed, gas phase, 298.15 K, bond dissociation enthalpies in kJ/mol, machine-learned potential, ±2 kJ/mol):

O=C(CC(=O)C1CC1)B(O)O + ammonia, N -> NB(O)O + O=CCC(=O)C1CC1
Broken: B-C in O=C(CC(=O)C1CC1)B(O)O 392.3, N-H in ammonia, N 448.6
Formed: B-N in NB(O)O 538.6, C-H in O=CCC(=O)C1CC1 373.5
ΔH = 840.9 - 912.1 = -71.2 kJ/mol

CS(=O)CCOS(C)(=O)=O + hydrogen peroxide, OO -> CS(=O)(=O)O + CS(=O)CCOO
Broken: S-O in CS(=O)CCOS(C)(=O)=O 344.7, O-O in hydrogen peroxide, OO 209.5
Formed: S-O in CS(=O)(=O)O 378.3, O-O in CS(=O)CCOO 198.6
ΔH = 554.2 - 576.9 = -22.7 kJ/mol

C=CN(C)CC1CCC1 + chloromethane, CCl -> C=CN(C)C + chloromethylcyclobutane, ClCC1CCC1
Broken: N-C in C=CN(C)CC1CCC1 289.5, C-Cl in chloromethane, CCl 349.7
Formed: N-C in C=CN(C)C 288.6, C-Cl in chloromethylcyclobutane, ClCC1CCC1 353.2
ΔH = 639.2 - 641.8 = -2.6 kJ/mol